# Calculated proton affinities (isolated molecules, 298.15 K, ±2 kJ/mol)

## NCC1CCC(Cc2ccccc2)C1

ion formed: atom; proton affinity (kJ/mol)
- [NH3+]CC1CCC(Cc2ccccc2)C1: N; 970

## OCc1coc(CO)n1

- OCc1coc(CO)[nH+]1: N; 924

## C=CC(OCC=CC(=O)O)OC(F)(F)F

- C=CC(OCC=CC(O)=[OH+])OC(F)(F)F: O; 820

## NC(=O)CSCCc1ccccc1

- NC(=[OH+])CSCCc1ccccc1: O; 910
- NC(=O)C[SH+]CCc1ccccc1: S; 871